Bond lengths and angles of C[C@H](N)C(=O)NCC(N)=O, calculated (gas phase, atoms numbered as in the SMILES, hydrogens last)

bond	length (Å)
C1-C2	1.522
C2-N3	1.462
C2-C4	1.523
C4=O5	1.228
C4-N6	1.343
N6-C7	1.448
C7-C8	1.527
C8-N9	1.352
C8=O10	1.217

angle	value (degrees)
C1-C2-N3	109.7
C1-C2-C4	108.2
N3-C2-C4	111.2
C2-C4-O5	120.8
C2-C4-N6	115.6
O5-C4-N6	123.6
C4-N6-C7	122.3
N6-C7-C8	112.9
C7-C8-N9	114.0
C7-C8-O10	121.8
N9-C8-O10	124.2